Computed electron affinities of radicals (isolated molecules, 298.15 K, machine-learned potential, ±0.5 kcal/mol):

| radical | anion | electron affinity (kcal/mol) |
| --- | --- | --- |
| CN(C)C1CCN([NH])C(=O)C1 | CN(C)C1CCN([NH-])C(=O)C1 | 20.7 |
| CN(C)C1[CH]C(=O)N(N)CC1 | CN(C)C1[CH-]C(=O)N(N)CC1 | 40.2 |